**Conformers of CC(=O)N[C@H]1[C@H](NO)OCN1C#Cc1cc(Cl)nnn1 (calculated, gas phase, atoms numbered as in the SMILES, hydrogens last, from a machine-learned potential, ±0.1 kcal/mol)**

{"conformer": "1", "shape": "C1-C2-N4-C5 -180°; C2-N4-C5-C6 74°; C5-C6-N7-O8 170°; C6-N7-O8-H28 114°", "delta_e_kcal_per_mol": 0.00}
{"conformer": "2", "shape": "C1-C2-N4-C5 172°; C2-N4-C5-C6 71°; C5-C6-N7-O8 -47°; C6-N7-O8-H28 -126°", "delta_e_kcal_per_mol": 0.10}
{"conformer": "3", "shape": "C1-C2-N4-C5 174°; C2-N4-C5-C6 70°; C5-C6-N7-O8 -46°; C6-N7-O8-H28 -126°", "delta_e_kcal_per_mol": 0.11}
{"conformer": "4", "shape": "C1-C2-N4-C5 -177°; C2-N4-C5-C6 73°; C5-C6-N7-O8 170°; C6-N7-O8-H28 114°", "delta_e_kcal_per_mol": 0.20}
{"conformer": "5", "shape": "C1-C2-N4-C5 168°; C2-N4-C5-C6 65°; C5-C6-N7-O8 -45°; C6-N7-O8-H28 -111°; hydrogen bond N7-H···O3 2.24 Å", "delta_e_kcal_per_mol": 0.30}